Conformers (calculated, isolated molecules, atoms numbered as in the SMILES, hydrogens last, ±0.1 kcal/mol):

C=C(C)[C@@H]1C(=O)OC[C@@H]1[C@H]1CO1

conformer: shape | relative energy (kcal/mol)
- 1: C1-C2-C4-C5 13°; C8-C9-C10-C11 -25° | 0.00
- 2: C1-C2-C4-C5 11°; C8-C9-C10-C11 88° | 0.89
- 3: C1-C2-C4-C5 -136°; C8-C9-C10-C11 92° | 1.40
- 4: C1-C2-C4-C5 -131°; C8-C9-C10-C11 95° | 1.48
- 5: C1-C2-C4-C5 23°; C8-C9-C10-C11 -37° | 1.83

C=C(C)[C@@H]1C(=O)OC[C@H]1[C@H]1CO1

- 1: C1-C2-C4-C5 -133°; C8-C9-C10-C11 -22° | 0.00
- 2: C1-C2-C4-C5 -129°; C8-C9-C10-C11 -147° | 0.03
- 3: C1-C2-C4-C5 106°; C8-C9-C10-C11 -141° | 0.76
- 4: C1-C2-C4-C5 106°; C8-C9-C10-C11 88° | 0.93
- 5: C1-C2-C4-C5 12°; C8-C9-C10-C11 -146° | 1.06

C=C(C)[C@@H]1C(=O)OC[C@@H]1CC

- 1: C1-C2-C4-C5 -130°; C8-C9-C10-C11 171° | 0.00
- 2: C1-C2-C4-C5 -133°; C8-C9-C10-C11 63° | 0.22
- 3: C1-C2-C4-C5 26°; C8-C9-C10-C11 59° | 0.28
- 4: C1-C2-C4-C5 84°; C8-C9-C10-C11 -179° | 1.56
- 5: C1-C2-C4-C5 82°; C8-C9-C10-C11 63° | 2.32

C=C(C)[C@@H]1C(=O)OC[C@H]1CC

- 1: C1-C2-C4-C5 -131°; C8-C9-C10-C11 -64° | 0.00
- 2: C1-C2-C4-C5 111°; C8-C9-C10-C11 -63° | 0.53
- 3: C1-C2-C4-C5 -114°; C8-C9-C10-C11 -171° | 0.61
- 4: C1-C2-C4-C5 106°; C8-C9-C10-C11 -175° | 1.25
- 5: C1-C2-C4-C5 13°; C8-C9-C10-C11 -71° | 1.41

C=C(C)[C@@H]1C(=O)OC[C@H]1Cc1ccccc1

- 1: C1-C2-C4-C5 -127°; C8-C9-C10-C11 -63°; C9-C10-C11-C12 102° | 0.00
- 2: C1-C2-C4-C5 -116°; C8-C9-C10-C11 60°; C9-C10-C11-C12 89° | 0.33
- 3: C1-C2-C4-C5 111°; C8-C9-C10-C11 64°; C9-C10-C11-C12 86° | 0.42
- 4: C1-C2-C4-C5 111°; C8-C9-C10-C11 -63°; C9-C10-C11-C12 103° | 0.48
- 5: C1-C2-C4-C5 -112°; C8-C9-C10-C11 -172°; C9-C10-C11-C12 72° | 0.84

C=C(C)[C@@H]1C(=O)OC[C@@H]1O

- 1: C1-C2-C4-C5 -154°; C8-C9-O10-H20 -173° | 0.00
- 2: C1-C2-C4-C5 29°; C8-C9-O10-H20 -63° | 0.84
- 3: C1-C2-C4-C5 -131°; C8-C9-O10-H20 -50° | 1.57
- 4: C1-C2-C4-C5 19°; C8-C9-O10-H20 77° | 2.41
- 5: C1-C2-C4-C5 124°; C8-C9-O10-H20 58° | 3.21